Proton affinities (computed, gas phase, 298.15 K, ±0.6 kcal/mol):

**CCc1ccnc(OC2CCCC3CCCCCC32)n1**

ion formed	atom	proton affinity (kcal/mol)
CCc1ccnc(OC2CCCC3CCCCCC32)[nH+]1	N	229.7
CCc1cc[nH+]c(OC2CCCC3CCCCCC32)n1	N	229.4
CCc1ccnc([OH+]C2CCCC3CCCCCC32)n1	O	201.0

**COC(=O)N1CCN(C(C)C)CC1**

ion formed	atom	proton affinity (kcal/mol)
COC(=O)N1CC[NH+](C(C)C)CC1	N	230.7
COC(=[OH+])N1CCN(C(C)C)CC1	O	213.4
C[OH+]C(=O)N1CCN(C(C)C)CC1	O	185.9

**CSc1cccc(C(=O)CC=O)c1**

ion formed	atom	proton affinity (kcal/mol)
CSc1cccc(C(=[OH+])CC=O)c1	O	201.7
C[SH+]c1cccc(C(=O)CC=O)c1	S	198.5

**CC(=O)c1cccc(OCC(C)(C)C)c1**

ion formed	atom	proton affinity (kcal/mol)
CC(=[OH+])c1cccc(OCC(C)(C)C)c1	O	207.9
CC(=O)c1cccc([OH+]CC(C)(C)C)c1	O	192.6

**Cn1cncc1[N+](=O)[O-]**

ion formed	atom	proton affinity (kcal/mol)
Cn1c[nH+]cc1[N+](=O)[O-]	N	214.3